Calculated isomers (gas phase, 298.15 K, ±1 kJ/mol)

C10H12O2:

isomer: enthalpy above the lowest of these (kJ/mol)
C=C(C#CC)CO/C=C\C(C)=O: 8
C=C(C#CC)CO/C=C/C(C)=O: 0

C10H13N2OP:

CP(C)[C@H]1NC(=O)[C@H]1c1ccncc1: 1
CP(C)[C@H]1NC(=O)[C@@H]1c1ccncc1: 0